# Bond dissociation enthalpies of CC(=O)NCNS(=O)(=O)c1cccc(N)c1, calculated (gas phase, 298.15 K, machine-learned potential, ±3 kJ/mol)

bond: radicals formed, bond dissociation enthalpy (kJ/mol)
C-C: [CH3] (methyl radical) + Nc1cccc(S(=O)(=O)NCN[C]=O)c1, 381.3
C-N: C[C]=O (acetyl radical) + [NH]CNS(=O)(=O)c1cccc(N)c1, 422.5
C-N: CC([NH])=O + [CH2]NS(=O)(=O)c1cccc(N)c1, 403.8
C-N: [CH2]NC(C)=O + [NH]S(=O)(=O)c1cccc(N)c1, 370.8
N-S: CC(=O)NC[NH] + Nc1cccc([S](=O)=O)c1, 325.3
C-S: CC(=O)NCN[S](=O)=O + Nc1c[c]ccc1, 364.5
C-N: CC(=O)NCNS(=O)(=O)c1c[c]ccc1 + [NH2] (amino radical), 441.7
C-H: [CH2]C(=O)NCNS(=O)(=O)c1cccc(N)c1 + [H] (hydrogen atom), 412.3
N-H: CC(=O)[N]CNS(=O)(=O)c1cccc(N)c1 + [H] (hydrogen atom), 455.3
C-H: CC(=O)N[CH]NS(=O)(=O)c1cccc(N)c1 + [H] (hydrogen atom), 396.9
N-H: CC(=O)NC[N]S(=O)(=O)c1cccc(N)c1 + [H] (hydrogen atom), 450.2
C-H: CC(=O)NCNS(=O)(=O)c1[c]ccc(N)c1 + [H] (hydrogen atom), 483.0
C-H: CC(=O)NCNS(=O)(=O)c1c[c]cc(N)c1 + [H] (hydrogen atom), 473.0
C-H: CC(=O)NCNS(=O)(=O)c1cc[c]c(N)c1 + [H] (hydrogen atom), 475.3
N-H: CC(=O)NCNS(=O)(=O)c1cccc([NH])c1 + [H] (hydrogen atom), 388.7
C-H: CC(=O)NCNS(=O)(=O)c1[c]c(N)ccc1 + [H] (hydrogen atom), 481.5